**Calculated geometry (isolated molecules, Å, at the energy minimum)**

16
C3H9FO2Si
H 0.737 0.802 1.425
H -1.516 0.669 2.441
H 1.689 -1.857 -1.577
H -1.776 -0.894 1.656
C -1.268 0.069 1.566
O -1.725 0.786 0.439
O 0.567 -1.043 0.477
F -0.929 -0.132 -2.205
C 0.316 0.493 -1.983
Si 1.368 -0.608 -0.874
H 0.778 0.657 -2.957
H 0.548 -0.615 2.473
C 0.224 -0.158 1.536
H 0.111 1.463 -1.530
H 2.590 0.165 -0.560
H -1.712 0.204 -0.326
SMILES: OCCO[SiH2]CF

20
C6H10O3Si
H 1.054 2.983 -1.676
C 1.812 0.978 -1.684
C -0.789 -2.690 0.319
O -0.113 1.821 -0.485
H 0.739 1.361 1.856
C -0.977 -0.561 0.878
C -1.973 -2.579 0.967
C -2.095 -1.200 1.324
H -2.914 -0.734 1.845
C 1.176 2.153 -0.979
H 1.383 -0.618 -0.636
H -0.271 -3.515 -0.135
O 2.150 -0.057 -0.781
O -0.165 -1.486 0.252
H 2.739 1.310 -2.150
H 1.825 2.473 -0.160
Si -0.445 1.212 0.990
H -2.669 -3.375 1.161
H -1.610 1.905 1.565
H 1.143 0.618 -2.469
SMILES: OCCO[SiH2]c1ccco1

20
C4H9F3O3Si
H -1.109 -1.867 -0.138
H -1.283 -0.164 -0.644
C -1.271 -0.850 0.202
H 1.111 1.147 2.319
O 1.109 -0.821 -1.634
F -4.363 0.119 1.462
F -3.553 0.658 -0.459
O -2.564 -0.877 0.811
F -2.562 1.295 1.330
H 2.230 0.917 -1.786
H 3.167 -0.585 -1.753
H 1.042 -0.921 -2.585
H 2.638 -0.932 0.607
C 2.293 -0.078 -1.338
C 2.389 0.038 0.170
H 3.203 0.720 0.427
C -3.239 0.278 0.788
Si 0.817 0.670 0.958
O -0.320 -0.504 1.143
H 0.264 1.757 0.120
SMILES: OCC[SiH2]OCOC(F)(F)F